**Conformers of C=C[C@@H]1CCC[C@H](Cl)O1 (computed, gas phase, atoms numbered as in the SMILES, hydrogens last, machine-learned potential, ±0.4 kJ/mol)**

conformer: shape | relative energy (kJ/mol)
1: C1-C2-C3-C4 119°; C2 on C3 equatorial; Cl8 on C7 equatorial | 0.0
2: C1-C2-C3-C4 -112°; C2 on C3 equatorial; Cl8 on C7 equatorial | 1.6
3: C1-C2-C3-C4 -11°; C2 on C3 equatorial; Cl8 on C7 equatorial | 3.2
4: C1-C2-C3-C4 -116° | 10.3
5: C1-C2-C3-C4 113° | 10.4